Bond strengths, computed (gas phase, 298.15 K, ±3 kJ/mol):

C=CCC(=O)Nc1cccc(O)c1:

{"bond": "C-H", "radicals_formed": "C=CCC(=O)Nc1cc[c]c(O)c1 + [H]", "bond_dissociation_enthalpy_kj_per_mol": 480}
{"bond": "C-H", "radicals_formed": "C=CCC(=O)Nc1[c]ccc(O)c1 + [H]", "bond_dissociation_enthalpy_kj_per_mol": 478}
{"bond": "C-H", "radicals_formed": "C=CCC(=O)Nc1[c]c(O)ccc1 + [H]", "bond_dissociation_enthalpy_kj_per_mol": 475}
{"bond": "C-H", "radicals_formed": "C=CCC(=O)Nc1c[c]cc(O)c1 + [H]", "bond_dissociation_enthalpy_kj_per_mol": 472}
{"bond": "C-N", "radicals_formed": "C=CCC([NH])=O + Oc1c[c]ccc1", "bond_dissociation_enthalpy_kj_per_mol": 472}
{"bond": "C-O", "radicals_formed": "C=CCC(=O)Nc1c[c]ccc1 + [OH]", "bond_dissociation_enthalpy_kj_per_mol": 470}
{"bond": "C-H", "radicals_formed": "[CH]=CCC(=O)Nc1cccc(O)c1 + [H]", "bond_dissociation_enthalpy_kj_per_mol": 466}
{"bond": "C-H", "radicals_formed": "C=[C]CC(=O)Nc1cccc(O)c1 + [H]", "bond_dissociation_enthalpy_kj_per_mol": 453}
{"bond": "N-H", "radicals_formed": "C=CCC(=O)[N]c1cccc(O)c1 + [H]", "bond_dissociation_enthalpy_kj_per_mol": 408}
{"bond": "C-C", "radicals_formed": "[CH]=C + [CH2]C(=O)Nc1cccc(O)c1", "bond_dissociation_enthalpy_kj_per_mol": 407}
{"bond": "O-H", "radicals_formed": "C=CCC(=O)Nc1cccc([O])c1 + [H]", "bond_dissociation_enthalpy_kj_per_mol": 370}
{"bond": "C-H", "radicals_formed": "C=C[CH]C(=O)Nc1cccc(O)c1 + [H]", "bond_dissociation_enthalpy_kj_per_mol": 359}
{"bond": "C-N", "radicals_formed": "C=CC[C]=O + [NH]c1cccc(O)c1", "bond_dissociation_enthalpy_kj_per_mol": 355}
{"bond": "C-C", "radicals_formed": "[CH2]C=C + O=[C]Nc1cccc(O)c1", "bond_dissociation_enthalpy_kj_per_mol": 308}

C=CCC(=O)Nc1cccc(OC(C)=O)c1:

{"bond": "C-H", "radicals_formed": "C=CCC(=O)Nc1cc[c]c(OC(C)=O)c1 + [H]", "bond_dissociation_enthalpy_kj_per_mol": 478}
{"bond": "C-H", "radicals_formed": "C=CCC(=O)Nc1[c]ccc(OC(C)=O)c1 + [H]", "bond_dissociation_enthalpy_kj_per_mol": 476}
{"bond": "C-H", "radicals_formed": "C=CCC(=O)Nc1[c]c(OC(C)=O)ccc1 + [H]", "bond_dissociation_enthalpy_kj_per_mol": 475}
{"bond": "C-H", "radicals_formed": "C=CCC(=O)Nc1c[c]cc(OC(C)=O)c1 + [H]", "bond_dissociation_enthalpy_kj_per_mol": 473}
{"bond": "C-N", "radicals_formed": "C=CCC([NH])=O + CC(=O)Oc1c[c]ccc1", "bond_dissociation_enthalpy_kj_per_mol": 469}
{"bond": "C-H", "radicals_formed": "[CH]=CCC(=O)Nc1cccc(OC(C)=O)c1 + [H]", "bond_dissociation_enthalpy_kj_per_mol": 466}
{"bond": "C-H", "radicals_formed": "C=[C]CC(=O)Nc1cccc(OC(C)=O)c1 + [H]", "bond_dissociation_enthalpy_kj_per_mol": 453}
{"bond": "C-O", "radicals_formed": "C=CCC(=O)Nc1c[c]ccc1 + CC([O])=O", "bond_dissociation_enthalpy_kj_per_mol": 418}
{"bond": "C-H", "radicals_formed": "[CH2]C(=O)Oc1cccc(NC(=O)CC=C)c1 + [H]", "bond_dissociation_enthalpy_kj_per_mol": 412}
{"bond": "N-H", "radicals_formed": "C=CCC(=O)[N]c1cccc(OC(C)=O)c1 + [H]", "bond_dissociation_enthalpy_kj_per_mol": 408}
{"bond": "C-C", "radicals_formed": "[CH]=C + [CH2]C(=O)Nc1cccc(OC(C)=O)c1", "bond_dissociation_enthalpy_kj_per_mol": 407}
{"bond": "C-C", "radicals_formed": "C=CCC(=O)Nc1cccc(O[C]=O)c1 + [CH3]", "bond_dissociation_enthalpy_kj_per_mol": 395}
{"bond": "C-N", "radicals_formed": "C=CC[C]=O + CC(=O)Oc1cccc([NH])c1", "bond_dissociation_enthalpy_kj_per_mol": 354}
{"bond": "C-H", "radicals_formed": "C=C[CH]C(=O)Nc1cccc(OC(C)=O)c1 + [H]", "bond_dissociation_enthalpy_kj_per_mol": 344}
{"bond": "C-O", "radicals_formed": "C=CCC(=O)Nc1cccc([O])c1 + C[C]=O", "bond_dissociation_enthalpy_kj_per_mol": 318}
{"bond": "C-C", "radicals_formed": "[CH2]C=C + CC(=O)Oc1cccc(N[C]=O)c1", "bond_dissociation_enthalpy_kj_per_mol": 308}

C=CCC(=O)Nc1cccc(OC)c1:

{"bond": "C-H", "radicals_formed": "C=CCC(=O)Nc1[c]ccc(OC)c1 + [H]", "bond_dissociation_enthalpy_kj_per_mol": 478}
{"bond": "C-H", "radicals_formed": "C=CCC(=O)Nc1cc[c]c(OC)c1 + [H]", "bond_dissociation_enthalpy_kj_per_mol": 478}
{"bond": "C-H", "radicals_formed": "C=CCC(=O)Nc1c[c]cc(OC)c1 + [H]", "bond_dissociation_enthalpy_kj_per_mol": 472}
{"bond": "C-H", "radicals_formed": "C=CCC(=O)Nc1[c]c(OC)ccc1 + [H]", "bond_dissociation_enthalpy_kj_per_mol": 472}
{"bond": "C-N", "radicals_formed": "C=CCC([NH])=O + COc1c[c]ccc1", "bond_dissociation_enthalpy_kj_per_mol": 471}
{"bond": "C-H", "radicals_formed": "[CH]=CCC(=O)Nc1cccc(OC)c1 + [H]", "bond_dissociation_enthalpy_kj_per_mol": 466}
{"bond": "C-H", "radicals_formed": "C=[C]CC(=O)Nc1cccc(OC)c1 + [H]", "bond_dissociation_enthalpy_kj_per_mol": 453}
{"bond": "C-O", "radicals_formed": "C=CCC(=O)Nc1c[c]ccc1 + C[O]", "bond_dissociation_enthalpy_kj_per_mol": 429}
{"bond": "C-H", "radicals_formed": "[CH2]Oc1cccc(NC(=O)CC=C)c1 + [H]", "bond_dissociation_enthalpy_kj_per_mol": 410}
{"bond": "C-C", "radicals_formed": "[CH]=C + [CH2]C(=O)Nc1cccc(OC)c1", "bond_dissociation_enthalpy_kj_per_mol": 407}
{"bond": "N-H", "radicals_formed": "C=CCC(=O)[N]c1cccc(OC)c1 + [H]", "bond_dissociation_enthalpy_kj_per_mol": 405}
{"bond": "C-H", "radicals_formed": "C=C[CH]C(=O)Nc1cccc(OC)c1 + [H]", "bond_dissociation_enthalpy_kj_per_mol": 357}
{"bond": "C-N", "radicals_formed": "C=CC[C]=O + COc1cccc([NH])c1", "bond_dissociation_enthalpy_kj_per_mol": 354}
{"bond": "C-C", "radicals_formed": "[CH2]C=C + COc1cccc(N[C]=O)c1", "bond_dissociation_enthalpy_kj_per_mol": 307}
{"bond": "C-O", "radicals_formed": "C=CCC(=O)Nc1cccc([O])c1 + [CH3]", "bond_dissociation_enthalpy_kj_per_mol": 275}

C=CCC(=O)Nc1cccc(S(C)(=O)=O)c1:

{"bond": "C-H", "radicals_formed": "C=CCC(=O)Nc1cc[c]c(S(C)(=O)=O)c1 + [H]", "bond_dissociation_enthalpy_kj_per_mol": 481}
{"bond": "C-H", "radicals_formed": "C=CCC(=O)Nc1[c]c(S(C)(=O)=O)ccc1 + [H]", "bond_dissociation_enthalpy_kj_per_mol": 478}
{"bond": "C-H", "radicals_formed": "C=CCC(=O)Nc1[c]ccc(S(C)(=O)=O)c1 + [H]", "bond_dissociation_enthalpy_kj_per_mol": 475}
{"bond": "C-H", "radicals_formed": "C=CCC(=O)Nc1c[c]cc(S(C)(=O)=O)c1 + [H]", "bond_dissociation_enthalpy_kj_per_mol": 473}
{"bond": "C-N", "radicals_formed": "C=CCC([NH])=O + CS(=O)(=O)c1c[c]ccc1", "bond_dissociation_enthalpy_kj_per_mol": 471}
{"bond": "C-H", "radicals_formed": "[CH]=CCC(=O)Nc1cccc(S(C)(=O)=O)c1 + [H]", "bond_dissociation_enthalpy_kj_per_mol": 466}
{"bond": "C-H", "radicals_formed": "C=[C]CC(=O)Nc1cccc(S(C)(=O)=O)c1 + [H]", "bond_dissociation_enthalpy_kj_per_mol": 453}
{"bond": "C-H", "radicals_formed": "[CH2]S(=O)(=O)c1cccc(NC(=O)CC=C)c1 + [H]", "bond_dissociation_enthalpy_kj_per_mol": 436}
{"bond": "N-H", "radicals_formed": "C=CCC(=O)[N]c1cccc(S(C)(=O)=O)c1 + [H]", "bond_dissociation_enthalpy_kj_per_mol": 415}
{"bond": "C-C", "radicals_formed": "[CH]=C + [CH2]C(=O)Nc1cccc(S(C)(=O)=O)c1", "bond_dissociation_enthalpy_kj_per_mol": 410}
{"bond": "C-N", "radicals_formed": "C=CC[C]=O + CS(=O)(=O)c1cccc([NH])c1", "bond_dissociation_enthalpy_kj_per_mol": 359}
{"bond": "C-S", "radicals_formed": "C=CCC(=O)Nc1c[c]ccc1 + C[S](=O)=O", "bond_dissociation_enthalpy_kj_per_mol": 348}
{"bond": "C-H", "radicals_formed": "C=C[CH]C(=O)Nc1cccc(S(C)(=O)=O)c1 + [H]", "bond_dissociation_enthalpy_kj_per_mol": 347}
{"bond": "C-C", "radicals_formed": "[CH2]C=C + CS(=O)(=O)c1cccc(N[C]=O)c1", "bond_dissociation_enthalpy_kj_per_mol": 311}
{"bond": "C-S", "radicals_formed": "C=CCC(=O)Nc1cccc([S](=O)=O)c1 + [CH3]", "bond_dissociation_enthalpy_kj_per_mol": 300}